Conformers, computed (gas phase, atoms numbered as in the SMILES, hydrogens last, from a machine-learned potential, ±0.4 kJ/mol)

**CC(C)[C@H]1CCC[C@H](N(C)C)CC1**

conformer: shape | energy above the lowest (kJ/mol)
1: C1-C2-C4-C5 -57°; C7-C8-N9-C10 164° | 0.00
2: C1-C2-C4-C5 168°; C7-C8-N9-C10 164° | 0.51
3: C1-C2-C4-C5 71°; C7-C8-N9-C10 67° | 2.00
4: C1-C2-C4-C5 -71°; C7-C8-N9-C10 177° | 2.17
5: C1-C2-C4-C5 171°; C7-C8-N9-C10 164° | 3.04

**CC(C)[C@H]1CCC[C@](O)(CO)CC1**

1: C1-C2-C4-C5 -69°; C7-C8-O9-H28 -158°; C7-C8-C10-O11 170°; C8-C10-O11-H31 77°; hydrogen bond O9-H···O11 2.24 Å | 0.00
2: C1-C2-C4-C5 71°; C7-C8-O9-H28 -163°; C7-C8-C10-O11 170°; C8-C10-O11-H31 -161°; hydrogen bond O9-H···O11 2.18 Å | 0.59
3: C1-C2-C4-C5 -60°; C7-C8-O9-H28 -162°; C7-C8-C10-O11 170°; C8-C10-O11-H31 -163°; hydrogen bond O9-H···O11 2.18 Å | 1.56
4: C1-C2-C4-C5 -60°; C7-C8-O9-H28 -42°; C7-C8-C10-O11 170°; C8-C10-O11-H31 -42°; hydrogen bond O11-H···O9 2.21 Å | 1.92
5: C1-C2-C4-C5 -60°; C7-C8-O9-H28 -72°; C7-C8-C10-O11 61°; C8-C10-O11-H31 164°; hydrogen bond O9-H···O11 2.23 Å | 2.20